Reaction enthalpies from bond strengths (computed, gas phase, 298.15 K, bond dissociation enthalpies in kJ/mol, ±3 kJ/mol):

CS(=O)(=O)COC(=O)C(O)c1ccccc1 + chlorine (ClCl) -> CS(=O)(=O)COC(=O)C(O)Cl + chlorobenzene (Clc1ccccc1)
Broken: C-C in CS(=O)(=O)COC(=O)C(O)c1ccccc1 372, Cl-Cl in chlorine (ClCl) 242
Formed: C-Cl in CS(=O)(=O)COC(=O)C(O)Cl 287, C-Cl in chlorobenzene (Clc1ccccc1) 405
ΔH = 614 - 692 = -78 kJ/mol